Tautomers (calculated, gas phase, 298.15 K, ±0.4 to 0.9 kcal/mol)

tautomer A,tautomer B,ΔH (A to B) (kcal/mol),ΔG (A to B) (kcal/mol)
CS(=O)CC(=O)ON=CC(=O)O,CS(=O)C=C(O)ON=CC(=O)O,14.0,13.5
CN(C)C(C=O)CO,CN(C)C(=CO)CO,3.9,3.9
CC(=O)c1cccc(NCC(C)(C)C)c1,C=C(O)c1cccc(NCC(C)(C)C)c1,13.0,13.2
C=CCC(CF)=NO,C=CCC(CF)N=O,17.0,16.4
O=C(O)c1ncc(Cc2nccc3c2CNCN3)cc1Br,OC(O)=c1ncc(=Cc2nccc3c2CNCN3)cc1Br,27.1,27.3
O=C(O)c1ncc(Cc2nccc3c2CNCN3)cc1Br,O=C(O)C1N=CC(=Cc2nccc3c2CNCN3)C=C1Br,24.4,23.7
O=C(O)c1ncc(Cc2nccc3c2CNCN3)cc1Br,O=C(O)c1ncc(CC2=C3CNCN=C3C=CN2)cc1Br,16.5,16.0
O=C(O)c1ncc(Cc2nccc3c2CNCN3)cc1Br,O=C(O)C1N=CC(=CC2=C3CNCN=C3C=CN2)C=C1Br,39.6,38.7
O=C1CCC(F)CC1[N+](=O)[O-],[O-][N+](O)=C1CC(F)CC=C1O,12.0,12.2
O=C1CCC(F)CC1[N+](=O)[O-],O=[N+]([O-])C1=C(O)CCC(F)C1,-2.1,-1.3
O=C1CCC(F)CC1[N+](=O)[O-],O=[N+]([O-])C1CC(F)CC=C1O,6.9,7.3
O=C1CCC(F)CC1[N+](=O)[O-],O=C1CCC(F)CC1=[N+]([O-])O,1.3,2.2